# Computed geometry (isolated molecules, Å, at the energy minimum)

25
C11H9FN2O2
C -0.751 -0.100 -0.269
O 1.917 2.437 0.877
H 1.915 4.787 1.966
C -0.091 -5.638 -1.334
C 0.839 4.920 1.881
O -0.187 1.970 0.150
N 0.259 0.649 -0.051
F 0.253 4.377 3.015
H -1.762 0.300 -0.258
C 0.813 2.791 0.599
H -0.784 4.227 0.653
H 0.591 5.979 1.854
C -0.554 -1.526 -0.536
C -1.528 -3.687 -1.000
H -2.663 -1.897 -0.695
C -1.674 -2.331 -0.740
C 0.726 -2.089 -0.591
C 0.878 -3.438 -0.850
H 1.588 -1.458 -0.431
H 1.862 -3.881 -0.897
H -2.393 -4.314 -1.159
C 0.302 4.208 0.664
C -0.250 -4.240 -1.056
H 0.659 4.717 -0.234
N 0.036 -6.766 -1.560
SMILES: N#Cc1ccc(/C=N/OC(=O)CCF)cc1